Conformers (calculated, isolated molecules, atoms numbered as in the SMILES, hydrogens last, machine-learned potential, ±0.4 kJ/mol):

COC(=O)[C@H]1NCCC[C@@H]1N(C)C:

conformer	shape	relative energy (kJ/mol)
1	C1-O2-C3-O4 -3°; O2-C3-C5-N6 129°; C9-C10-N11-C12 73°; C3 on C5 equatorial; N11 on C10 equatorial	0.0
2	C1-O2-C3-O4 1°; O2-C3-C5-N6 -57°; C9-C10-N11-C12 -57°; C3 on C5 equatorial; N11 on C10 equatorial	4.3
3	C1-O2-C3-O4 2°; O2-C3-C5-N6 -74°; C9-C10-N11-C12 -47°; C3 on C5 equatorial; N11 on C10 equatorial	7.5
4	C1-O2-C3-O4 -4°; O2-C3-C5-N6 125°; C9-C10-N11-C12 79°; C3 on C5 equatorial; N11 on C10 equatorial	8.2

NCc1c(NC(=O)N2CC2)cc(CCF)cc1C(F)(F)F:

conformer	shape	relative energy (kJ/mol)
1	H22-N1-C2-C3 -180°; N1-C2-C3-C4 -64°; C3-C4-N5-C6 -157°; C4-N5-C6-O7 3°; N5-C6-N8-C9 84°; hydrogen bond N5-H···N1 2.05 Å	0.0
2	H22-N1-C2-C3 65°; N1-C2-C3-C4 63°; C3-C4-N5-C6 158°; C4-N5-C6-O7 -3°; N5-C6-N8-C9 158°; hydrogen bond N5-H···N1 2.06 Å	1.4
3	H22-N1-C2-C3 178°; N1-C2-C3-C4 -64°; C3-C4-N5-C6 -160°; C4-N5-C6-O7 5°; N5-C6-N8-C9 130°; hydrogen bond N5-H···N1 2.05 Å	1.8
4	H22-N1-C2-C3 -64°; N1-C2-C3-C4 -64°; C3-C4-N5-C6 -160°; C4-N5-C6-O7 4°; N5-C6-N8-C9 -151°; hydrogen bond N5-H···N1 2.06 Å	2.1
5	H22-N1-C2-C3 -66°; N1-C2-C3-C4 -77°; C3-C4-N5-C6 169°; C4-N5-C6-O7 -3°; N5-C6-N8-C9 -129°	18.4